## Conformers of OCC[C@@H](O)CBr (calculated, gas phase, atoms numbered as in the SMILES, hydrogens last, ±0.1 kcal/mol)

| conformer | shape | relative energy (kcal/mol) |
| --- | --- | --- |
| 1 | H8-O1-C2-C3 50°; O1-C2-C3-C4 -76°; C2-C3-C4-O5 57°; C3-C4-O5-H14 178°; C3-C4-C6-Br7 179°; hydrogen bond O1-H···O5 2.01 Å | 0.00 |
| 2 | H8-O1-C2-C3 175°; O1-C2-C3-C4 -61°; C2-C3-C4-O5 73°; C3-C4-O5-H14 -43°; C3-C4-C6-Br7 70°; hydrogen bond O5-H···O1 1.95 Å | 0.75 |
| 3 | H8-O1-C2-C3 -179°; O1-C2-C3-C4 56°; C2-C3-C4-O5 -73°; C3-C4-O5-H14 44°; C3-C4-C6-Br7 60°; hydrogen bond O5-H···O1 1.97 Å | 0.87 |
| 4 | H8-O1-C2-C3 49°; O1-C2-C3-C4 -69°; C2-C3-C4-O5 61°; C3-C4-O5-H14 74°; C3-C4-C6-Br7 -65°; hydrogen bond O1-H···O5 2.04 Å | 0.97 |
| 5 | H8-O1-C2-C3 -172°; O1-C2-C3-C4 65°; C2-C3-C4-O5 64°; C3-C4-O5-H14 179°; C3-C4-C6-Br7 -180° | 1.24 |

16
OCC[C@@H](O)CBr conformer 1, 0.00 kcal/mol
O 0.5366 -1.8662 -1.6745
C 1.3784 -1.0950 -0.8441
C 0.6670 -0.5621 0.3931
C -0.2533 0.6065 0.0847
O -1.1873 0.1760 -0.8954
C -0.9609 1.0670 1.3401
Br -2.1190 2.5852 0.9501
H -0.2585 -1.3447 -1.8202
H 2.1923 -1.7521 -0.5436
H 1.8175 -0.2578 -1.4001
H 0.0929 -1.3719 0.8476
H 1.4109 -0.2255 1.1189
H 0.3407 1.4367 -0.3132
H -1.7884 0.9059 -1.0746
H -0.2614 1.4086 2.0964
H -1.6075 0.2895 1.7349

16
OCC[C@@H](O)CBr conformer 2, 0.75 kcal/mol
O -1.4423 -1.0770 -1.4273
C -1.7044 -0.3747 -0.2091
C -0.5504 0.5669 0.0529
C 0.7802 -0.1564 0.2043
O 1.2615 -0.6477 -1.0353
C 1.8882 0.7525 0.6965
Br 1.6097 1.2732 2.5465
H -2.1226 -1.7379 -1.5616
H -1.7977 -1.0829 0.6187
H -2.6381 0.1846 -0.2932
H -0.4651 1.2859 -0.7648
H -0.7662 1.1189 0.9690
H 0.6624 -0.9795 0.9204
H 0.5045 -1.0279 -1.4956
H 1.9407 1.6681 0.1157
H 2.8396 0.2338 0.6627

16
OCC[C@@H](O)CBr conformer 3, 0.87 kcal/mol
O -1.7005 0.6534 -0.7620
C -1.3560 0.2184 0.5569
C -0.3956 -0.9442 0.4354
C 0.8577 -0.6477 -0.3837
O 0.5809 -0.5756 -1.7727
C 1.5739 0.6376 -0.0012
Br 2.1600 0.6245 1.8565
H -2.2992 1.3985 -0.7010
H -0.8952 1.0367 1.1156
H -2.2512 -0.0975 1.0956
H -0.1082 -1.2487 1.4421
H -0.8999 -1.7880 -0.0365
H 1.5540 -1.4775 -0.2594
H -0.2245 -0.0541 -1.8663
H 2.4686 0.7565 -0.6013
H 0.9351 1.5077 -0.1182

16
OCC[C@@H](O)CBr conformer 4, 0.97 kcal/mol
O 0.8751 1.1802 -2.0343
C -0.0802 1.5915 -1.0773
C 0.0290 0.8363 0.2388
C -0.3825 -0.6227 0.1118
O 0.4323 -1.3328 -0.8143
C -0.4567 -1.3589 1.4344
Br 1.3003 -1.5082 2.2674
H 0.8354 0.2190 -2.0679
H 0.0968 2.6517 -0.9074
H -1.0970 1.4873 -1.4750
H 1.0531 0.9006 0.6108
H -0.6210 1.3146 0.9767
H -1.3894 -0.6663 -0.3143
H 1.2882 -1.4700 -0.3919
H -1.0885 -0.8427 2.1503
H -0.7950 -2.3796 1.2923